Conformers of Clc1ccc(CCC[C@@H]2CO2)cc1 (calculated, isolated molecules, atoms numbered as in the SMILES, hydrogens last, ±0.1 kcal/mol)

conformer,shape,energy above the lowest (kcal/mol)
1,C4-C5-C6-C7 -77°; C5-C6-C7-C8 -65°; C6-C7-C8-C9 -68°; C7-C8-C9-C10 151°,0.00
2,C4-C5-C6-C7 106°; C5-C6-C7-C8 -61°; C6-C7-C8-C9 -177°; C7-C8-C9-C10 143°,0.90
3,C4-C5-C6-C7 70°; C5-C6-C7-C8 62°; C6-C7-C8-C9 -180°; C7-C8-C9-C10 142°,1.05
4,C4-C5-C6-C7 86°; C5-C6-C7-C8 -180°; C6-C7-C8-C9 -179°; C7-C8-C9-C10 143°,1.15
5,C4-C5-C6-C7 -89°; C5-C6-C7-C8 -179°; C6-C7-C8-C9 -63°; C7-C8-C9-C10 152°,1.16